**Computed conformers of CCO/C=C\[Si](C)(C)C (isolated molecules, atoms numbered as in the SMILES, hydrogens last, ±0.004 eV)**

conformer	shape	relative energy (eV)
1	C1-C2-O3-C4 -177°; C2-O3-C4-C5 -170°; C4-C5-Si6-C7 -62°	0.000
2	C1-C2-O3-C4 -77°; C2-O3-C4-C5 160°; C4-C5-Si6-C7 -176°	0.007
3	C1-C2-O3-C4 -77°; C2-O3-C4-C5 164°; C4-C5-Si6-C7 -60°	0.008
4	C1-C2-O3-C4 178°; C2-O3-C4-C5 -6°; C4-C5-Si6-C7 175°	0.123